Computed reaction enthalpies from bond strengths (isolated molecules, 298.15 K, bond dissociation enthalpies in kcal/mol, ±0.6 kcal/mol)

NCc1cc(N)cc(CN)c1 + chlorine, ClCl → hydrogen chloride, Cl + NCc1cc(N)cc(CN)c1Cl; broken H-C in NCc1cc(N)cc(CN)c1 113.4, Cl-Cl in chlorine, ClCl 57.8; formed H-Cl in hydrogen chloride, Cl 103.0, C-Cl in NCc1cc(N)cc(CN)c1Cl 98.9; ΔH 171.2 - 201.9 = -30.7 kcal/mol